Tautomeric equilibria, computed (gas phase, 298.15 K, ±1.4 to 4 kJ/mol)

| tautomer A | tautomer B | ΔH (A to B) (kJ/mol) | ΔG (A to B) (kJ/mol) |
| --- | --- | --- | --- |
| C=C(O)C1(C(=O)c2nncnc2C(C)=O)OCCC1F | CC(=O)c1ncnnc1C(=O)C1(C(C)=O)OCCC1F | -50 | -54 |
| C=C(O)c1ncnnc1C(=O)C1(C(C)=O)OCCC1F | CC(=O)c1ncnnc1C(=O)C1(C(C)=O)OCCC1F | -50 | -53 |
| C=C(O)c1ncnnc1C(=O)C1(C(=C)O)OCCC1F | CC(=O)c1ncnnc1C(=O)C1(C(C)=O)OCCC1F | -90 | -96 |
| CC=C1NC=C(Br)N1 | CCc1nc(Br)c[nH]1 | -120 | -118 |
| CCc1ncc(Br)[nH]1 | CCc1nc(Br)c[nH]1 | -6 | -6 |
| S=c1cc(Cl)o[nH]1 | Sc1cc(Cl)on1 | -41 | -42 |